**Reaction thermochemistry, computed (gas phase, 298.15 K, from a machine-learned potential, ±2 kJ/mol)**

reaction	type	reaction enthalpy (kJ/mol)	ΔG (kJ/mol)
COC1CCOC(O)C1 = COC1CCOC(=O)C1 + [H][H] (hydrogen)	loss of hydrogen from the alcohol	35	-3
COC1CCOC(O)C1 + ClCl (chlorine) = OC1CC(OCCl)CCO1 + Cl (hydrogen chloride)	chlorination of a saturated carbon	-136	-132
COC1CCS1 + ClCl (chlorine) = COC1CC(Cl)S1 + Cl (hydrogen chloride)	chlorination of a saturated carbon	-124	-122
COC1CCS1 + OO (hydrogen peroxide) = COC1CCS1=O + O (water)	oxidation of the sulfur atom with hydrogen peroxide	-221	-216
COC1CCSC(O)C1 = COC1C=CSCC1 + O (water)	loss of water	46	-5
COC1CCSC(O)C1 + OO (hydrogen peroxide) = COC1CCS(=O)C(O)C1 + O (water)	oxidation of the sulfur atom with hydrogen peroxide	-212	-209